# Reaction energies, computed (isolated molecules, 298.15 K, from a machine-learned potential, ±0.6 kcal/mol)

reaction: type; heat of reaction (kcal/mol)
CC(=O)CC(O)(O)CN -> CC(=O)CC(=O)CN + O: reverse of the hydration of the carbonyl group; 10.8
CC(O)CC(=O)CN -> CC(=O)CC(=O)CN + [H][H]: reverse of the hydrogenation of the C=O bond; 16.7
CC + NCC(=O)CC=O -> CC(=O)CC(=O)CN + C: reverse of the exchange of groups with methane; -11.0
COC(O)(CN)CC(C)=O -> CC(=O)CC(=O)CN + CO: reverse of the addition of methanol to the carbonyl group; 12.4